Computed bond dissociation enthalpies (isolated molecules, 298.15 K, some bonds left out, machine-learned potential, ±0.5 kcal/mol)

CSCC(=O)CC=O

bond  radicals formed                         bond dissociation enthalpy (kcal/mol)
C-H   [CH2]SCC(=O)CC=O + hydrogen atom, [H]   94.5
C-H   CSCC(=O)[CH]C=O + hydrogen atom, [H]    89.7
C-H   CSCC(=O)C[C]=O + hydrogen atom, [H]     89.3
C-H   CS[CH]C(=O)CC=O + hydrogen atom, [H]    84.8
C-C   [CH2]SC + O=[C]CC=O                     77.6
C-C   CSC[C]=O + [CH2]C=O                     76.4
C-C   [CH2]C(=O)CSC + formyl radical, [CH]=O  76.3
C-S   methyl radical, [CH3] + O=CCC(=O)C[S]   74.9
C-S   C[S] + [CH2]C(=O)CC=O                   67.8

PCc1ccccc1

bond  radicals formed                        bond dissociation enthalpy (kcal/mol)
C-H   PCc1cc[c]cc1 + hydrogen atom, [H]      113.0
C-H   PCc1[c]cccc1 + hydrogen atom, [H]      112.6
C-H   PCc1c[c]ccc1 + hydrogen atom, [H]      112.5
C-C   [CH2]P + phenyl radical, [c]1ccccc1    99.1
C-H   P[CH]c1ccccc1 + hydrogen atom, [H]     87.0
P-H   [PH]Cc1ccccc1 + hydrogen atom, [H]     81.5
C-P   [PH2] + benzyl radical, [CH2]c1ccccc1  59.3

Cc1ccc(S)cc1

bond  radicals formed                        bond dissociation enthalpy (kcal/mol)
C-H   Cc1c[c]c(S)cc1 + hydrogen atom, [H]    112.6
C-H   Cc1[c]cc(S)cc1 + hydrogen atom, [H]    112.4
C-C   methyl radical, [CH3] + Sc1cc[c]cc1    103.7
C-H   [CH2]c1ccc(S)cc1 + hydrogen atom, [H]  88.7
C-S   Cc1cc[c]cc1 + sulfanyl radical, [SH]   87.8
S-H   Cc1ccc([S])cc1 + hydrogen atom, [H]    79.4

C=CCNC=Cc1ccc(C#N)cc1

bond  radicals formed                                 bond dissociation enthalpy (kcal/mol)
C-C   C=CCNC=Cc1cc[c]cc1 + [C]#N                      135.6
C-C   [CH]=CNCC=C + N#Cc1cc[c]cc1                     119.7
C-H   C=CCNC=Cc1c[c]c(C#N)cc1 + hydrogen atom, [H]    114.0
C-H   C=CCNC=Cc1[c]cc(C#N)cc1 + hydrogen atom, [H]    111.9
C-H   [CH]=CCNC=Cc1ccc(C#N)cc1 + hydrogen atom, [H]   111.5
C-H   C=[C]CNC=Cc1ccc(C#N)cc1 + hydrogen atom, [H]    108.6
C-H   C=CCNC=[C]c1ccc(C#N)cc1 + hydrogen atom, [H]    105.8
C-H   C=CCN[C]=Cc1ccc(C#N)cc1 + hydrogen atom, [H]    105.7
C-N   C=CC[NH] + [CH]=Cc1ccc(C#N)cc1                  101.8
C-C   vinyl radical, [CH]=C + [CH2]NC=Cc1ccc(C#N)cc1  91.2
N-H   C=CC[N]C=Cc1ccc(C#N)cc1 + hydrogen atom, [H]    81.9
C-H   C=C[CH]NC=Cc1ccc(C#N)cc1 + hydrogen atom, [H]   77.7
C-N   allyl radical, [CH2]C=C + N#Cc1ccc(C=C[NH])cc1  52.9

COC(=O)c1cccnc1C=O

bond  radicals formed                              bond dissociation enthalpy (kcal/mol)
C-H   COC(=O)c1c[c]cnc1C=O + hydrogen atom, [H]    113.9
C-H   COC(=O)c1[c]ccnc1C=O + hydrogen atom, [H]    113.6
C-H   COC(=O)c1cc[c]nc1C=O + hydrogen atom, [H]    108.3
C-C   CO[C]=O + O=Cc1[c]cccn1                      103.9
C-H   [CH2]OC(=O)c1cccnc1C=O + hydrogen atom, [H]  100.1
C-O   methyl radical, [CH3] + [O]C(=O)c1cccnc1C=O  89.4
C-C   COC(=O)c1[c]nccc1 + formyl radical, [CH]=O   89.2
C-H   COC(=O)c1cccnc1[C]=O + hydrogen atom, [H]    87.6

C#Cc1cccc(NCC2CC2)c1

bond  radicals formed                               bond dissociation enthalpy (kcal/mol)
C-C   [C]#C + [c]1cccc(NCC2CC2)c1                   139.6
C-H   [C]#Cc1cccc(NCC2CC2)c1 + hydrogen atom, [H]   129.7
C-H   C#Cc1[c]ccc(NCC2CC2)c1 + hydrogen atom, [H]   114.9
C-H   C#Cc1[c]c(NCC2CC2)ccc1 + hydrogen atom, [H]   113.9
C-H   C#Cc1cc[c]c(NCC2CC2)c1 + hydrogen atom, [H]   112.9
C-H   C#Cc1c[c]cc(NCC2CC2)c1 + hydrogen atom, [H]   112.6
C-H   C#Cc1cccc(NCC2[CH]C2)c1 + hydrogen atom, [H]  109.1
C-H   C#Cc1cccc(NC[C]2CC2)c1 + hydrogen atom, [H]   107.3
C-N   C#Cc1c[c]ccc1 + [NH]CC1CC1                    101.3
C-C   C#Cc1cccc(N[CH2])c1 + [CH]1CC1                90.6
C-H   C#Cc1cccc(N[CH]C2CC2)c1 + hydrogen atom, [H]  90.5
N-H   C#Cc1cccc([N]CC2CC2)c1 + hydrogen atom, [H]   89.3
C-N   C#Cc1cccc([NH])c1 + [CH2]C1CC1                71.9

O=C(O)C1=NNCC1

bond  radicals formed                         bond dissociation enthalpy (kcal/mol)
O-H   [O]C(=O)C1=NNCC1 + hydrogen atom, [H]   111.2
C-O   O=[C]C1=NNCC1 + hydroxyl radical, [OH]  109.2
C-C   O=[C]O + [C]1=NNCC1                     106.4
C-H   O=C(O)C1=NN[CH]C1 + hydrogen atom, [H]  88.7
N-H   O=C(O)C1=N[N]CC1 + hydrogen atom, [H]   87.6
C-H   O=C(O)C1=NNC[CH]1 + hydrogen atom, [H]  82.8

COc1ccc(Cc2ccccc2)cn1

bond  radicals formed                                 bond dissociation enthalpy (kcal/mol)
C-H   COc1[c]cc(Cc2ccccc2)cn1 + hydrogen atom, [H]    114.3
C-H   COc1ccc(Cc2cc[c]cc2)cn1 + hydrogen atom, [H]    112.9
C-H   COc1c[c]c(Cc2ccccc2)cn1 + hydrogen atom, [H]    112.6
C-H   COc1ccc(Cc2[c]cccc2)cn1 + hydrogen atom, [H]    112.5
C-H   COc1ccc(Cc2c[c]ccc2)cn1 + hydrogen atom, [H]    112.5
C-H   COc1ccc(Cc2ccccc2)[c]n1 + hydrogen atom, [H]    107.9
C-O   methoxy radical, C[O] + [c]1ccc(Cc2ccccc2)cn1   104.4
C-H   [CH2]Oc1ccc(Cc2ccccc2)cn1 + hydrogen atom, [H]  98.3
C-C   COc1cc[c]cn1 + benzyl radical, [CH2]c1ccccc1    92.5
C-C   [CH2]c1ccc(OC)nc1 + phenyl radical, [c]1ccccc1  90.7
C-H   COc1ccc([CH]c2ccccc2)cn1 + hydrogen atom, [H]   83.2
C-O   methyl radical, [CH3] + [O]c1ccc(Cc2ccccc2)cn1  72.1